## Calculated reaction enthalpies from bond strengths (isolated molecules, 298.15 K, bond dissociation enthalpies in kJ/mol, ±3 kJ/mol)

Cc1cccc(-c2ccc(Cl)cc2)c1 + ClCl → Cl + ClCc1cccc(-c2ccc(Cl)cc2)c1: ΔH -114 kJ/mol
  broken: H-C in Cc1cccc(-c2ccc(Cl)cc2)c1 375, Cl-Cl in ClCl 242
  formed: H-Cl in Cl 431, C-Cl in ClCc1cccc(-c2ccc(Cl)cc2)c1 300